## Effects of one substituent, calculated (isolated molecules, 298.15 K, ±0.6 kcal/mol)

### Bond dissociation enthalpy

substituent	molecule	product	bond dissociation enthalpy (kcal/mol)
4-fluorophenyl	N#Cc1ccc(C(O)Cc2ccc(F)cc2)cc1	N#Cc1ccc(C(O)[CH]c2ccc(F)cc2)cc1 + [H]	90.9
4-pyridyl	N#Cc1ccc(C(O)Cc2ccncc2)cc1	N#Cc1ccc(C(O)[CH]c2ccncc2)cc1 + [H]	91.3
chloromethyl	N#Cc1ccc(C(O)CCCl)cc1	N#Cc1ccc(C(O)[CH]CCl)cc1 + [H]	100.2
aminomethyl	N#Cc1ccc(C(O)CCN)cc1	N#Cc1ccc(C(O)[CH]CN)cc1 + [H]	101.5
methoxymethyl	COCCC(O)c1ccc(C#N)cc1	COC[CH]C(O)c1ccc(C#N)cc1 + [H]	101.6
H	CC(O)c1ccc(C#N)cc1	[CH2]C(O)c1ccc(C#N)cc1 + [H]	103.0

substituent	molecule	product	bond dissociation enthalpy (kcal/mol)
cyclopropyl	O=C(NCCO)NCC1CC1	O=[C]NCC1CC1 + [NH]CCO	93.0
methoxycarbonyl	COC(=O)CNC(=O)NCCO	COC(=O)CN[C]=O + [NH]CCO	93.9
H	CNC(=O)NCCO	CN[C]=O + [NH]CCO	94.0
vinyl	C=CCNC(=O)NCCO	C=CCN[C]=O + [NH]CCO	94.4
phenyl	O=C(NCCO)NCc1ccccc1	O=[C]NCc1ccccc1 + [NH]CCO	94.7
acetoxy	CC(=O)OCNC(=O)NCCO	CC(=O)OCN[C]=O + [NH]CCO	94.9
trifluoromethyl	O=C(NCCO)NCC(F)(F)F	O=[C]NCC(F)(F)F + [NH]CCO	95.5
fluoro	O=C(NCF)NCCO	O=[C]NCF + [NH]CCO	96.0
formyl	O=CCNC(=O)NCCO	O=[C]NCC=O + [NH]CCO	96.0
cyano	N#CCNC(=O)NCCO	N#CCN[C]=O + [NH]CCO	96.2
hydroxy	O=C(NCO)NCCO	O=[C]NCO + [NH]CCO	96.4
nitro	O=C(NCCO)NC[N+](=O)[O-]	O=[C]NC[N+](=O)[O-] + [NH]CCO	99.7

### Deprotonation enthalpy

substituent	molecule	product	deprotonation enthalpy (kcal/mol)
formyl	CCCC(=O)c1cccc(C=O)c1	CC[CH-]C(=O)c1cccc(C=O)c1	353.1
carbamoyl	CCCC(=O)c1cccc(C(N)=O)c1	CC[CH-]C(=O)c1cccc(C(N)=O)c1	353.7
carboxy	CCCC(=O)c1cccc(C(=O)O)c1	CC[CH-]C(=O)c1cccc(C(=O)O)c1	355.1
mercapto	CCCC(=O)c1cccc(S)c1	CC[CH-]C(=O)c1cccc(S)c1	356.8
hydroxymethyl	CCCC(=O)c1cccc(CO)c1	CC[CH-]C(=O)c1cccc(CO)c1	357.3
phenyl	CCCC(=O)c1cccc(-c2ccccc2)c1	CC[CH-]C(=O)c1cccc(-c2ccccc2)c1	358.2
aminomethyl	CCCC(=O)c1cccc(CN)c1	CC[CH-]C(=O)c1cccc(CN)c1	358.6
cyclopropyl	CCCC(=O)c1cccc(C2CC2)c1	CC[CH-]C(=O)c1cccc(C2CC2)c1	360.1
H	CCCC(=O)c1ccccc1	CC[CH-]C(=O)c1ccccc1	360.4
tert-butyl	CCCC(=O)c1cccc(C(C)(C)C)c1	CC[CH-]C(=O)c1cccc(C(C)(C)C)c1	360.4
amino	CCCC(=O)c1cccc(N)c1	CC[CH-]C(=O)c1cccc(N)c1	361.5
dimethylamino	CCCC(=O)c1cccc(N(C)C)c1	CC[CH-]C(=O)c1cccc(N(C)C)c1	361.8